Electron affinities of radicals (computed, isolated molecules, 298.15 K, from a machine-learned potential, ±2 kJ/mol)

| radical | anion | electron affinity (kJ/mol) |
| --- | --- | --- |
| [O]C(=O)c1cc(F)no1 | O=C([O-])c1cc(F)no1 | 419.7 |
| [O]C1CN(F)CCO1 | [O-]C1CN(F)CCO1 | 258.6 |